# Enthalpies of homolysis, computed (isolated molecules, 298.15 K, ±2 kJ/mol)

## CC(C)(C)C1CCC(C=O)C1

bond: radicals formed; enthalpy of homolysis (kJ/mol)
C-C: methyl radical ([CH3]) + C[C](C)C1CCC(C=O)C1; 364.5
C-C: tert-butyl radical (C[C](C)C) + O=CC1C[CH]CC1; 346.8
C-C: CC(C)(C)C1C[CH]CC1 + formyl radical ([CH]=O); 339.6
C-H: [CH2]C(C)(C)C1CCC(C=O)C1 + hydrogen atom ([H]); 426.2
C-H: CC(C)(C)[C]1CCC(C=O)C1 + hydrogen atom ([H]); 396.0
C-H: CC(C)(C)C1[CH]CC(C=O)C1 + hydrogen atom ([H]); 404.4
C-H: CC(C)(C)C1C[CH]C(C=O)C1 + hydrogen atom ([H]); 404.5
C-H: CC(C)(C)C1CC[C](C=O)C1 + hydrogen atom ([H]); 359.4
C-H: CC(C)(C)C1CCC([C]=O)C1 + hydrogen atom ([H]); 373.9
C-H: CC(C)(C)C1[CH]C(C=O)CC1 + hydrogen atom ([H]); 401.8

## CC(C)C1CCC(C(N)=O)C1

C-C: methyl radical ([CH3]) + C[CH]C1CCC(C(N)=O)C1; 369.4
C-C: isopropyl radical (C[CH]C) + NC(=O)C1C[CH]CC1; 356.6
C-C: CC(C)C1C[CH]CC1 + N[C]=O; 351.8
C-N: CC(C)C1CCC([C]=O)C1 + amino radical ([NH2]); 411.2
C-H: [CH2]C(C)C1CCC(C(N)=O)C1 + hydrogen atom ([H]); 425.8
C-H: C[C](C)C1CCC(C(N)=O)C1 + hydrogen atom ([H]); 408.9
C-H: CC(C)[C]1CCC(C(N)=O)C1 + hydrogen atom ([H]); 400.5
C-H: CC(C)C1[CH]CC(C(N)=O)C1 + hydrogen atom ([H]); 407.7
C-H: CC(C)C1C[CH]C(C(N)=O)C1 + hydrogen atom ([H]); 404.1
C-H: CC(C)C1CC[C](C(N)=O)C1 + hydrogen atom ([H]); 373.5
N-H: CC(C)C1CCC(C([NH])=O)C1 + hydrogen atom ([H]); 468.1
C-H: CC(C)C1[CH]C(C(N)=O)CC1 + hydrogen atom ([H]); 407.5

## CC(C)C1CCC(F)C1

C-C: methyl radical ([CH3]) + C[CH]C1CCC(F)C1; 371.3
C-C: isopropyl radical (C[CH]C) + FC1C[CH]CC1; 354.4
C-F: CC(C)C1C[CH]CC1 + fluorine atom ([F]); 472.2
C-H: [CH2]C(C)C1CCC(F)C1 + hydrogen atom ([H]); 425.8
C-H: C[C](C)C1CCC(F)C1 + hydrogen atom ([H]); 407.1
C-H: CC(C)[C]1CCC(F)C1 + hydrogen atom ([H]); 400.5
C-H: CC(C)C1[CH]CC(F)C1 + hydrogen atom ([H]); 406.7
C-H: CC(C)C1C[CH]C(F)C1 + hydrogen atom ([H]); 407.5
C-H: CC(C)C1CC[C](F)C1 + hydrogen atom ([H]); 412.2
C-H: CC(C)C1[CH]C(F)CC1 + hydrogen atom ([H]); 409.5

## CC(C)C1CCC(O)C1

C-C: methyl radical ([CH3]) + C[CH]C1CCC(O)C1; 369.8
C-C: isopropyl radical (C[CH]C) + OC1C[CH]CC1; 353.9
C-O: CC(C)C1C[CH]CC1 + hydroxyl radical ([OH]); 389.1
C-H: [CH2]C(C)C1CCC(O)C1 + hydrogen atom ([H]); 426.0
C-H: C[C](C)C1CCC(O)C1 + hydrogen atom ([H]); 406.4
C-H: CC(C)[C]1CCC(O)C1 + hydrogen atom ([H]); 399.7
C-H: CC(C)C1[CH]CC(O)C1 + hydrogen atom ([H]); 405.9
C-H: CC(C)C1C[CH]C(O)C1 + hydrogen atom ([H]); 405.9
C-H: CC(C)C1CC[C](O)C1 + hydrogen atom ([H]); 398.8
O-H: CC(C)C1CCC([O])C1 + hydrogen atom ([H]); 436.7
C-H: CC(C)C1[CH]C(O)CC1 + hydrogen atom ([H]); 408.4

## CC(C)C1CCC(c2ccccc2)C1

C-C: methyl radical ([CH3]) + C[CH]C1CCC(c2ccccc2)C1; 369.1
C-C: isopropyl radical (C[CH]C) + [CH]1CCC(c2ccccc2)C1; 352.4
C-C: CC(C)C1C[CH]CC1 + phenyl radical ([c]1ccccc1); 414.5
C-H: [CH2]C(C)C1CCC(c2ccccc2)C1 + hydrogen atom ([H]); 425.7
C-H: C[C](C)C1CCC(c2ccccc2)C1 + hydrogen atom ([H]); 408.3
C-H: CC(C)[C]1CCC(c2ccccc2)C1 + hydrogen atom ([H]); 402.0
C-H: CC(C)C1[CH]CC(c2ccccc2)C1 + hydrogen atom ([H]); 403.5
C-H: CC(C)C1C[CH]C(c2ccccc2)C1 + hydrogen atom ([H]); 401.4
C-H: CC(C)C1CC[C](c2ccccc2)C1 + hydrogen atom ([H]); 346.5
C-H: CC(C)C1CCC(c2[c]cccc2)C1 + hydrogen atom ([H]); 469.4
C-H: CC(C)C1CCC(c2c[c]ccc2)C1 + hydrogen atom ([H]); 470.2
C-H: CC(C)C1CCC(c2cc[c]cc2)C1 + hydrogen atom ([H]); 472.7
C-H: CC(C)C1[CH]C(c2ccccc2)CC1 + hydrogen atom ([H]); 406.0

## CC1CCC(Br)C1

C-C: methyl radical ([CH3]) + BrC1C[CH]CC1; 361.4
C-Br: CC1C[CH]CC1 + bromine atom ([Br]); 288.3
C-H: [CH2]C1CCC(Br)C1 + hydrogen atom ([H]); 425.0
C-H: C[C]1CCC(Br)C1 + hydrogen atom ([H]); 396.4
C-H: CC1[CH]CC(Br)C1 + hydrogen atom ([H]); 405.2
C-H: CC1C[CH]C(Br)C1 + hydrogen atom ([H]); 390.3
C-H: CC1CC[C](Br)C1 + hydrogen atom ([H]); 399.8
C-H: CC1[CH]C(Br)CC1 + hydrogen atom ([H]); 391.1